**Bonds broken and formed, computed (gas phase, 298.15 K, bond dissociation enthalpies in kJ/mol, machine-learned potential, ±2 kJ/mol)**

N#CCC1OC1F + hydrogen chloride (Cl) → N#CC(Cl)C1OC1F + hydrogen ([H][H]); broken C-H in N#CCC1OC1F 382.7, Cl-H in hydrogen chloride (Cl) 431.1; formed C-Cl in N#CC(Cl)C1OC1F 285.5, H-H in hydrogen ([H][H]) 435.4; ΔH 813.8 - 720.9 = 92.9 kJ/mol

N#Cc1ccc(C2OC2CF)cc1 + hydrogen ([H][H]) → fluoromethane (CF) + (4-cyanophenyl)oxirane (N#Cc1ccc(C2CO2)cc1); broken C-C in N#Cc1ccc(C2OC2CF)cc1 402.5, H-H in hydrogen ([H][H]) 435.4; formed C-H in fluoromethane (CF) 422.7, C-H in (4-cyanophenyl)oxirane (N#Cc1ccc(C2CO2)cc1) 434.8; ΔH 837.9 - 857.5 = -19.6 kJ/mol